## Calculated isomers of C12H11FO3 (gas phase, 298.15 K, ±1.1 kJ/mol)

isomer,enthalpy above the lowest of these (kJ/mol)
COC(=O)/C=C/C(=O)Cc1ccc(F)cc1,0
COC(=O)/C=C\C(=O)Cc1ccc(F)cc1,13